Electron affinities of radicals (calculated, isolated molecules, 298.15 K, machine-learned potential, ±2 kJ/mol):

radical	anion	electron affinity (kJ/mol)
[CH2]C(=O)c1csc(SC)n1	[CH2-]C(=O)c1csc(SC)n1	206.9